# Computed bond lengths and angles (isolated molecules, atoms numbered as in the SMILES, hydrogens last)

## COC(=O)[C@@]1(NC(C)=O)C[C@@]1(C(=O)O)N(C)C=O

{"bond": "C1-O2", "length_angstrom": 1.436}
{"bond": "O2-C3", "length_angstrom": 1.343}
{"bond": "C3=O4", "length_angstrom": 1.201}
{"bond": "C3-C5", "length_angstrom": 1.499}
{"bond": "C5-N6", "length_angstrom": 1.418}
{"bond": "N6-C7", "length_angstrom": 1.379}
{"bond": "C7-C8", "length_angstrom": 1.505}
{"bond": "C7=O9", "length_angstrom": 1.213}
{"bond": "C5-C10", "length_angstrom": 1.504}
{"bond": "C10-C11", "length_angstrom": 1.484}
{"bond": "C11-C12", "length_angstrom": 1.523}
{"bond": "C12=O13", "length_angstrom": 1.198}
{"bond": "C12-O14", "length_angstrom": 1.335}
{"bond": "C11-N15", "length_angstrom": 1.436}
{"bond": "N15-C16", "length_angstrom": 1.452}
{"bond": "N15-C17", "length_angstrom": 1.344}
{"bond": "C17=O18", "length_angstrom": 1.226}
{"bond": "C11-C5", "length_angstrom": 1.534}

{"angle": "C1-O2-C3", "value_degrees": 113.8}
{"angle": "O2-C3-O4", "value_degrees": 124.0}
{"angle": "O2-C3-C5", "value_degrees": 112.9}
{"angle": "O4-C3-C5", "value_degrees": 123.1}
{"angle": "C3-C5-N6", "value_degrees": 114.0}
{"angle": "C3-C5-C10", "value_degrees": 119.9}
{"angle": "C3-C5-C11", "value_degrees": 120.8}
{"angle": "N6-C5-C10", "value_degrees": 117.3}
{"angle": "N6-C5-C11", "value_degrees": 115.5}
{"angle": "C10-C5-C11", "value_degrees": 58.5}
{"angle": "C5-N6-C7", "value_degrees": 119.1}
{"angle": "N6-C7-C8", "value_degrees": 114.6}
{"angle": "N6-C7-O9", "value_degrees": 121.9}
{"angle": "C8-C7-O9", "value_degrees": 123.5}

## COC(=O)[C@@]1(NC(C)=O)CO[C@@H](Cl)[C@@]1(Cl)/C=C\Br

{"bond": "C1-O2", "length_angstrom": 1.433}
{"bond": "O2-C3", "length_angstrom": 1.323}
{"bond": "C3=O4", "length_angstrom": 1.204}
{"bond": "C3-C5", "length_angstrom": 1.549}
{"bond": "C5-N6", "length_angstrom": 1.440}
{"bond": "N6-C7", "length_angstrom": 1.361}
{"bond": "C7-C8", "length_angstrom": 1.505}
{"bond": "C7=O9", "length_angstrom": 1.219}
{"bond": "C5-C10", "length_angstrom": 1.531}
{"bond": "C10-O11", "length_angstrom": 1.435}
{"bond": "O11-C12", "length_angstrom": 1.378}
{"bond": "C12-Cl13", "length_angstrom": 1.812}
{"bond": "C12-C14", "length_angstrom": 1.538}
{"bond": "C14-Cl15", "length_angstrom": 1.824}
{"bond": "C14-C16", "length_angstrom": 1.495}
{"bond": "C16=C17", "length_angstrom": 1.329}
{"bond": "C17-Br18", "length_angstrom": 1.875}
{"bond": "C14-C5", "length_angstrom": 1.557}

{"angle": "C1-O2-C3", "value_degrees": 114.3}
{"angle": "O2-C3-O4", "value_degrees": 124.9}
{"angle": "O2-C3-C5", "value_degrees": 112.6}
{"angle": "O4-C3-C5", "value_degrees": 122.5}
{"angle": "C3-C5-N6", "value_degrees": 107.1}
{"angle": "C3-C5-C10", "value_degrees": 112.7}
{"angle": "C3-C5-C14", "value_degrees": 110.4}
{"angle": "N6-C5-C10", "value_degrees": 114.6}
{"angle": "N6-C5-C14", "value_degrees": 111.1}
{"angle": "C10-C5-C14", "value_degrees": 100.8}
{"angle": "C5-N6-C7", "value_degrees": 120.1}
{"angle": "N6-C7-C8", "value_degrees": 116.0}
{"angle": "N6-C7-O9", "value_degrees": 121.1}
{"angle": "C8-C7-O9", "value_degrees": 122.9}